# Conformers (computed, isolated molecules, atoms numbered as in the SMILES, hydrogens last, from a machine-learned potential, ±0.004 eV)

## C[C@@H]1COC(=O)[C@@H]1N

conformer  shape              relative energy (eV)
1          C5-C7-N8-H16 63°   0.000
2          C5-C7-N8-H16 57°   0.047
3          C5-C7-N8-H16 -43°  0.119
4          C5-C7-N8-H16 -60°  0.194

## C[C@@H]1COC(=O)[C@H]1N

conformer  shape               relative energy (eV)
1          C5-C7-N8-H16 -61°   0.000
2          C5-C7-N8-H16 -175°  0.074
3          C5-C7-N8-H16 57°    0.101
4          C5-C7-N8-H16 177°   0.223

## CN(CC#N)c1cc(C(F)F)c(C=O)cn1

conformer  shape                                                                     relative energy (eV)
1          C1-N2-C3-C4 -71°; C1-N2-C6-C7 -14°; C7-C8-C9-F10 15°; C8-C12-C13-O14 1°   0.000
2          C1-N2-C3-C4 81°; C1-N2-C6-C7 -165°; C7-C8-C9-F10 13°; C8-C12-C13-O14 1°   0.071
3          C1-N2-C3-C4 67°; C1-N2-C6-C7 14°; C7-C8-C9-F10 121°; C8-C12-C13-O14 180°  0.099
4          C1-N2-C3-C4 91°; C1-N2-C6-C7 -170°; C7-C8-C9-F10 14°; C8-C12-C13-O14 1°   0.101

## C#CC/C=C\CN

conformer  shape                                                    relative energy (eV)
1          C2-C3-C4-C5 127°; C4-C5-C6-N7 -126°; C5-C6-N7-H15 65°    0.000
2          C2-C3-C4-C5 114°; C4-C5-C6-N7 125°; C5-C6-N7-H15 177°    0.009
3          C2-C3-C4-C5 129°; C4-C5-C6-N7 65°; C5-C6-N7-H15 171°     0.030
4          C2-C3-C4-C5 -100°; C4-C5-C6-N7 15°; C5-C6-N7-H15 177°    0.056
5          C2-C3-C4-C5 132°; C4-C5-C6-N7 -128°; C5-C6-N7-H15 -175°  0.065

## C(=CCc1cccs1)=Cc1ccco1

conformer  shape                                                   relative energy (eV)
1          C1-C2-C3-C4 1°; C2-C3-C4-C5 -92°; C1-C9-C10-C11 -3°     0.000
2          C1-C2-C3-C4 -117°; C2-C3-C4-C5 -121°; C1-C9-C10-C11 1°  0.005
3          C1-C2-C3-C4 113°; C2-C3-C4-C5 -93°; C1-C9-C10-C11 2°    0.010
4          C1-C2-C3-C4 -111°; C2-C3-C4-C5 87°; C1-C9-C10-C11 -3°   0.010
5          C1-C2-C3-C4 117°; C2-C3-C4-C5 -29°; C1-C9-C10-C11 -4°   0.017

## C=CC/N=C/C=C\C=O

conformer  shape                                                                   relative energy (eV)
1          C1-C2-C3-N4 -6°; C2-C3-N4-C5 117°; N4-C5-C6-C7 -179°; C6-C7-C8-O9 180°  0.000
2          C1-C2-C3-N4 125°; C2-C3-N4-C5 -123°; N4-C5-C6-C7 179°; C6-C7-C8-O9 -1°  0.016
3          C1-C2-C3-N4 -7°; C2-C3-N4-C5 117°; N4-C5-C6-C7 179°; C6-C7-C8-O9 2°     0.025
4          C1-C2-C3-N4 122°; C2-C3-N4-C5 116°; N4-C5-C6-C7 -180°; C6-C7-C8-O9 0°   0.044
5          C1-C2-C3-N4 0°; C2-C3-N4-C5 -179°; N4-C5-C6-C7 179°; C6-C7-C8-O9 1°     0.087